## Computed effects of one substituent (isolated molecules, 298.15 K, ±2 kJ/mol)

### Bond dissociation enthalpy

| substituent | molecule | product | bond dissociation enthalpy (kJ/mol) |
| --- | --- | --- | --- |
| methyl | CCC(=O)OCC(=O)O | [CH2]C + O=[C]OCC(=O)O | 400 |
| methylsulfonyl | CS(=O)(=O)CC(=O)OCC(=O)O | [CH2]S(C)(=O)=O + O=[C]OCC(=O)O | 400 |
| methoxycarbonyl | COC(=O)CC(=O)OCC(=O)O | [CH2]C(=O)OC + O=[C]OCC(=O)O | 376 |
| benzyl | O=C(O)COC(=O)CCc1ccccc1 | O=[C]OCC(=O)O + [CH2]Cc1ccccc1 | 404 |
| chloro | O=C(O)COC(=O)CCl | O=[C]OCC(=O)O + [CH2]Cl | 374 |
| acetoxy | CC(=O)OCC(=O)OCC(=O)O | [CH2]OC(C)=O + O=[C]OCC(=O)O | 388 |
| amino | NCC(=O)OCC(=O)O | [CH2]N + O=[C]OCC(=O)O | 371 |
| fluoro | O=C(O)COC(=O)CF | O=[C]OCC(=O)O + [CH2]F | 387 |

| substituent | molecule | product | bond dissociation enthalpy (kJ/mol) |
| --- | --- | --- | --- |
| H | ClCCCCc1ccccc1 | [CH2]Cl + [CH2]CCc1ccccc1 | 372 |
| methyl | CC(Cl)CCCc1ccccc1 | C[CH]Cl + [CH2]CCc1ccccc1 | 370 |
| chloromethyl | ClCC(Cl)CCCc1ccccc1 | Cl[CH]CCl + [CH2]CCc1ccccc1 | 371 |
| 2-hydroxyethyl | OCCC(Cl)CCCc1ccccc1 | OCC[CH]Cl + [CH2]CCc1ccccc1 | 373 |
| allyl | C=CCC(Cl)CCCc1ccccc1 | C=CC[CH]Cl + [CH2]CCc1ccccc1 | 374 |
| carboxymethyl | O=C(O)CC(Cl)CCCc1ccccc1 | O=C(O)C[CH]Cl + [CH2]CCc1ccccc1 | 374 |
| ethyl | CCC(Cl)CCCc1ccccc1 | CC[CH]Cl + [CH2]CCc1ccccc1 | 372 |

### Deprotonation enthalpy

| substituent | molecule | product | deprotonation enthalpy (kJ/mol) |
| --- | --- | --- | --- |
| H | CC(C)(C)CNC(=O)c1ccccc1 | CC(C)(C)C[N-]C(=O)c1ccccc1 | 1469 |
| dimethylamino | CN(C)C(NC(=O)c1ccccc1)C(C)(C)C | CN(C)C([N-]C(=O)c1ccccc1)C(C)(C)C | 1454 |
| cyano | CC(C)(C)C(C#N)NC(=O)c1ccccc1 | CC(C)(C)C(C#N)[N-]C(=O)c1ccccc1 | 1415 |
| tert-butyl | CC(C)(C)C(NC(=O)c1ccccc1)C(C)(C)C | CC(C)(C)C([N-]C(=O)c1ccccc1)C(C)(C)C | 1459 |
| cyclopropyl | CC(C)(C)C(NC(=O)c1ccccc1)C1CC1 | CC(C)(C)C([N-]C(=O)c1ccccc1)C1CC1 | 1461 |
| acetamido | CC(=O)NC(NC(=O)c1ccccc1)C(C)(C)C | CC(=O)NC([N-]C(=O)c1ccccc1)C(C)(C)C | 1421 |
| aminomethyl | CC(C)(C)C(CN)NC(=O)c1ccccc1 | CC(C)(C)C(CN)[N-]C(=O)c1ccccc1 | 1450 |
| nitro | CC(C)(C)C(NC(=O)c1ccccc1)[N+](=O)[O-] | CC(C)(C)C([N-]C(=O)c1ccccc1)[N+](=O)[O-] | 1413 |